Torsional profiles (computed, isolated molecules, the rest relaxed at each angle, atoms numbered as in the SMILES, hydrogens last, machine-learned potential, ±0.1 kcal/mol)

**NC(=O)c1cc(=O)[nH]c(=O)[nH]1**

N1-C2-C4-C5 angle (degrees),energy (kcal/mol)
0,0.0
30,0.6
60,3.6
90,6.8
120,6.1
150,4.5
180,5.8
210,4.5
240,6.1
270,6.8
300,3.6
330,0.6

**CS(=O)(=O)[C@@H]1C=N1**

C1-S2-C5-C6 angle (degrees),energy (kcal/mol)
0,4.1
30,3.4
60,2.7
90,1.0
120,0.0
150,1.2
180,3.8
210,4.7
240,3.5
270,3.0
300,4.0
330,4.5

**ClCC1CCCCC1**

Cl1-C2-C3-C4 angle (degrees),energy (kcal/mol)
0,5.4
30,2.7
60,0.0
90,1.6
120,3.6
150,1.3
180,0.1
210,1.3
240,3.6
270,1.6
300,0.0
330,2.7